**Calculated bonds broken and formed (gas phase, 298.15 K, bond dissociation enthalpies in kJ/mol, machine-learned potential, ±2 kJ/mol)**

CSC1CCC(C(C)(C)C)CC1 + Cl -> CCl + CC(C)(C)C1CCC(S)CC1: ΔH 22.3 kJ/mol
  broken: C-S in CSC1CCC(C(C)(C)C)CC1 308.1, Cl-H in Cl 431.1
  formed: C-Cl in CCl 349.7, S-H in CC(C)(C)C1CCC(S)CC1 367.2

C#Cc1ccc2ccc(-c3ccccc3)cc2n1 + S -> C#CS + c1ccc(-c2ccc3cccnc3c2)cc1: ΔH 39.5 kJ/mol
  broken: C-C in C#Cc1ccc2ccc(-c3ccccc3)cc2n1 552.6, S-H in S 380.5
  formed: C-S in C#CS 449.8, C-H in c1ccc(-c2ccc3cccnc3c2)cc1 443.8

CC(=O)OCc1ccco1 + Br -> CBr + O=COCc1ccco1: ΔH 52.1 kJ/mol
  broken: C-C in CC(=O)OCc1ccco1 393.9, Br-H in Br 364.7
  formed: C-Br in CBr 293.5, C-H in O=COCc1ccco1 413.0